Relaxed molecules, calculated positions (nm). Atoms in the order of the SMILES, hydrogens last

# C=C/C=C\CO[C@H](C=C)CC(=O)O

Double bonds: C1=C2, C3=C4, C8=C9, C11=O12

Angles: C1–C2–C3 122°, C2–C3–C4 127°, C3–C4–C5 126°, C4–C5–O6 108°, C5–O6–C7 112°, O6–C7–C8 111°, O6–C7–C10 106°, C8–C7–C10 112°, C7–C8–C9 124°, C7–C10–C11 111°, C10–C11–O12 126°, C10–C11–O13 112°, O12–C11–O13 123°

Positions:
C1 0.3363 -0.0873 0.3216
C2 0.2582 -0.0529 0.2185
C3 0.2302 0.0857 0.1846
C4 0.1575 0.1297 0.0808
C5 0.0932 0.0454 -0.0238
O6 -0.0474 0.0649 -0.0162
C7 -0.1163 0.0054 -0.1253
C8 -0.1124 0.0949 -0.2453
C9 -0.0597 0.0595 -0.3625
C10 -0.2576 -0.0178 -0.0762
C11 -0.2605 -0.1219 0.0325
O12 -0.1815 -0.2117 0.0454
O13 -0.3665 -0.1060 0.1140
H14 0.3832 -0.0121 0.3837
H15 0.3549 -0.1909 0.3461
H16 0.2126 -0.1307 0.1587
H17 0.2728 0.1596 0.2516
H18 0.1427 0.2364 0.0694
H19 0.1157 -0.0608 -0.0112
H20 0.1290 0.0760 -0.1228
H21 -0.0707 -0.0913 -0.1493
H22 -0.1544 0.1940 -0.2316
H23 -0.0588 0.1271 -0.4468
H24 -0.0166 -0.0387 -0.3769
H25 -0.3208 -0.0535 -0.1578
H26 -0.3006 0.0750 -0.0390
H27 -0.3624 -0.1781 0.1781

# CC(C)C[C@H](N=O)c1cccs1

Double bond: N6=O7
Aromatic bonds: C8:C9, C8:S12, C9:C10, C10:C11, C11:S12

Angles: C1–C2–C3 110°, C1–C2–C4 112°, C3–C2–C4 109°, C2–C4–C5 114°, C4–C5–N6 106°, C4–C5–C8 114°, N6–C5–C8 108°, C5–N6–O7 113°, C5–C8–C9 127°, C5–C8–S12 122°, C9–C8–S12 111°, C8–C9–C10 113°, C9–C10–C11 112°, C10–C11–S12 112°, C8–S12–C11 92°

Positions:
C1 -0.1096 -0.1998 0.0019
C2 -0.0111 -0.1238 -0.0862
C3 0.0202 -0.2035 -0.2123
C4 -0.0642 0.0140 -0.1249
C5 -0.0892 0.1068 -0.0062
N6 -0.1326 0.2382 -0.0656
O7 -0.2486 0.2633 -0.0452
C8 0.0312 0.1319 0.0781
C9 0.0419 0.1143 0.2134
C10 0.1711 0.1466 0.2633
C11 0.2555 0.1886 0.1645
S12 0.1791 0.1892 0.0114
H13 -0.1261 -0.1498 0.0973
H14 -0.2060 -0.2099 -0.0483
H15 -0.0724 -0.3000 0.0234
H16 0.0818 -0.1098 -0.0303
H17 -0.0702 -0.2190 -0.2714
H18 0.0610 -0.3014 -0.1874
H19 0.0928 -0.1515 -0.2748
H20 0.0066 0.0630 -0.1924
H21 -0.1581 0.0026 -0.1799
H22 -0.1708 0.0708 0.0566
H23 -0.0400 0.0791 0.2743
H24 0.1997 0.1392 0.3670
H25 0.3579 0.2207 0.1738

# CC(=O)N[C@H]1N[C@H]1C(C)=O

Double bonds: C2=O3, C8=O10

Angles: C1–C2–O3 123°, C1–C2–N4 115°, O3–C2–N4 123°, C2–N4–C5 121°, N4–C5–N6 120°, N4–C5–C7 121°, N6–C5–C7 60°, C5–N6–C7 62°, C5–C7–N6 58°, C5–C7–C8 117°, N6–C7–C8 118°, C7–C8–C9 117°, C7–C8–O10 121°, C9–C8–O10 122°

Positions:
C1 0.1930 -0.0942 0.2434
C2 0.1071 -0.1502 0.1328
O3 0.1185 -0.2644 0.0926
N4 0.0136 -0.0633 0.0839
C5 -0.0781 -0.1025 -0.0166
N6 -0.2149 -0.0566 -0.0125
C7 -0.1270 -0.0037 -0.1191
C8 -0.0772 0.1354 -0.1063
C9 -0.0282 0.2013 -0.2320
O10 -0.0746 0.1914 0.0019
H11 0.1992 0.0144 0.2407
H12 0.2923 -0.1373 0.2357
H13 0.1501 -0.1241 0.3390
H14 0.0113 0.0322 0.1153
H15 -0.0627 -0.2048 -0.0468
H16 -0.2226 0.0161 0.0583
H17 -0.1494 -0.0387 -0.2190
H18 0.0464 0.1380 -0.2803
H19 0.0142 0.2985 -0.2088
H20 -0.1111 0.2127 -0.3019